# Reaction enthalpies from bond strengths (computed, gas phase, 298.15 K, bond dissociation enthalpies in kJ/mol, ±2 kJ/mol)

CC(C)CC(=O)C(=O)O + N (ammonia) → NC(=O)O + CC(C)CC=O; broken C-C in CC(C)CC(=O)C(=O)O 339.1, N-H in N (ammonia) 448.6; formed C-N in NC(=O)O 435.2, C-H in CC(C)CC=O 372.3; ΔH 787.7 - 807.5 = -19.8 kJ/mol